Reaction enthalpies from bond strengths, computed (isolated molecules, 298.15 K, bond dissociation enthalpies in kJ/mol, from a machine-learned potential, ±2 kJ/mol)

O=C(CO)C1CO1 + BrBr → OCBr + O=C(Br)C1CO1: ΔH -33.0 kJ/mol
  broken: C-C in O=C(CO)C1CO1 351.5, Br-Br in BrBr 192.5
  formed: C-Br in OCBr 287.5, C-Br in O=C(Br)C1CO1 289.5

CC(CCS)c1ccccc1 + [H][H] → SCCCc1ccccc1 + C: ΔH -47.7 kJ/mol
  broken: C-C in CC(CCS)c1ccccc1 325.6, H-H in [H][H] 435.4
  formed: C-H in SCCCc1ccccc1 370.7, C-H in C 438.0

FC(F)C1C=CCC1 + F → FC(F)(F)C1C=CCC1 + [H][H]: ΔH 25.2 kJ/mol
  broken: C-H in FC(F)C1C=CCC1 425.7, F-H in F 570.3
  formed: C-F in FC(F)(F)C1C=CCC1 535.4, H-H in [H][H] 435.4

CNC1CCC(OC)C1 + BrBr → CNBr + COC1CCC(Br)C1: ΔH 32.4 kJ/mol
  broken: N-C in CNC1CCC(OC)C1 338.0, Br-Br in BrBr 192.5
  formed: N-Br in CNBr 207.0, C-Br in COC1CCC(Br)C1 291.1